Isomers, computed (gas phase, 298.15 K)

C12H14O (±0.02 eV)

isomer: relative enthalpy (eV)
O=C[C@H]1CC[C@@H](c2ccccc2)C1: 0.000
Cc1ccc([C@H]2CC[C@@H]2C=O)cc1: 0.713
Cc1ccc([C@H]2C[C@@H]2/C=C\O)cc1: 1.080
OC[C@H]1C[C@H]1/C=C/c1ccccc1: 1.276
C=C[C@H]1CC[C@@H]1Oc1ccccc1: 1.479
C[C@H]1C[C@@H]1/C=C\Oc1ccccc1: 1.551
C#C[C@@H]1CC[C@@H](c2ccco2)CC1: 1.894
C=CC[C@H]1C[C@@H]1/C=C/c1ccco1: 2.324

C10H12FN (±0.02 eV)

C/N=C(/CCF)c1ccccc1: 0.000
C=C[C@H](N)Cc1ccc(F)cc1: 0.006
FCC/N=C/Cc1ccccc1: 0.008

C14H14N2 (±0.011 eV)

c1cc([C@H]2CC[C@@H]2c2ccncc2)ccn1: 0.000
c1cc([C@@H]2CC[C@@H]2c2ccncc2)ccn1: 0.070

C5H9F3N2O3S (±0.01 eV)

C[S@](=O)[C@@H](N)C(=O)NCOC(F)(F)F: 0.000
C[S@](=O)[C@H](N)C(=O)NCOC(F)(F)F: 0.102